**Calculated bond dissociation enthalpy by substituent (isolated molecules, 298.15 K, from a machine-learned potential, ±0.5 kcal/mol)**

{"substituent": "isopropyl", "molecule": "CC(C)C1CCCCC1=O", "product": "CC(C)C1CC[CH]CC1=O + [H]", "bond_dissociation_enthalpy_kcal_per_mol": 98.6}
{"substituent": "methylthio", "molecule": "CSC1CCCCC1=O", "product": "CSC1CC[CH]CC1=O + [H]", "bond_dissociation_enthalpy_kcal_per_mol": 98.7}
{"substituent": "cyclopropyl", "molecule": "O=C1CCCCC1C1CC1", "product": "O=C1C[CH]CCC1C1CC1 + [H]", "bond_dissociation_enthalpy_kcal_per_mol": 98.7}
{"substituent": "phenyl", "molecule": "O=C1CCCCC1c1ccccc1", "product": "O=C1C[CH]CCC1c1ccccc1 + [H]", "bond_dissociation_enthalpy_kcal_per_mol": 98.7}
{"substituent": "ethyl", "molecule": "CCC1CCCCC1=O", "product": "CCC1CC[CH]CC1=O + [H]", "bond_dissociation_enthalpy_kcal_per_mol": 98.7}
{"substituent": "bromo", "molecule": "O=C1CCCCC1Br", "product": "O=C1C[CH]CCC1Br + [H]", "bond_dissociation_enthalpy_kcal_per_mol": 98.8}
{"substituent": "benzyl", "molecule": "O=C1CCCCC1Cc1ccccc1", "product": "O=C1C[CH]CCC1Cc1ccccc1 + [H]", "bond_dissociation_enthalpy_kcal_per_mol": 98.9}
{"substituent": "methyl", "molecule": "CC1CCCCC1=O", "product": "CC1CC[CH]CC1=O + [H]", "bond_dissociation_enthalpy_kcal_per_mol": 98.9}
{"substituent": "dimethylamino", "molecule": "CN(C)C1CCCCC1=O", "product": "CN(C)C1CC[CH]CC1=O + [H]", "bond_dissociation_enthalpy_kcal_per_mol": 98.9}
{"substituent": "methoxy", "molecule": "COC1CCCCC1=O", "product": "COC1CC[CH]CC1=O + [H]", "bond_dissociation_enthalpy_kcal_per_mol": 99.0}
{"substituent": "acetamido", "molecule": "CC(=O)NC1CCCCC1=O", "product": "CC(=O)NC1CC[CH]CC1=O + [H]", "bond_dissociation_enthalpy_kcal_per_mol": 99.0}
{"substituent": "acetyl", "molecule": "CC(=O)C1CCCCC1=O", "product": "CC(=O)C1CC[CH]CC1=O + [H]", "bond_dissociation_enthalpy_kcal_per_mol": 99.0}
{"substituent": "methylsulfonyl", "molecule": "CS(=O)(=O)C1CCCCC1=O", "product": "CS(=O)(=O)C1CC[CH]CC1=O + [H]", "bond_dissociation_enthalpy_kcal_per_mol": 99.0}
{"substituent": "methoxycarbonyl", "molecule": "COC(=O)C1CCCCC1=O", "product": "COC(=O)C1CC[CH]CC1=O + [H]", "bond_dissociation_enthalpy_kcal_per_mol": 99.0}
{"substituent": "carbamoyl", "molecule": "NC(=O)C1CCCCC1=O", "product": "NC(=O)C1CC[CH]CC1=O + [H]", "bond_dissociation_enthalpy_kcal_per_mol": 99.0}
{"substituent": "ethynyl", "molecule": "C#CC1CCCCC1=O", "product": "C#CC1CC[CH]CC1=O + [H]", "bond_dissociation_enthalpy_kcal_per_mol": 99.0}
{"substituent": "hydroxy", "molecule": "O=C1CCCCC1O", "product": "O=C1C[CH]CCC1O + [H]", "bond_dissociation_enthalpy_kcal_per_mol": 99.0}
{"substituent": "acetoxy", "molecule": "CC(=O)OC1CCCCC1=O", "product": "CC(=O)OC1CC[CH]CC1=O + [H]", "bond_dissociation_enthalpy_kcal_per_mol": 99.0}
{"substituent": "fluoro", "molecule": "O=C1CCCCC1F", "product": "O=C1C[CH]CCC1F + [H]", "bond_dissociation_enthalpy_kcal_per_mol": 99.1}
{"substituent": "nitro", "molecule": "O=C1CCCCC1[N+](=O)[O-]", "product": "O=C1C[CH]CCC1[N+](=O)[O-] + [H]", "bond_dissociation_enthalpy_kcal_per_mol": 99.3}